Distorted molecules, calculated forces (eV/Å, ±0.009) and positions (Å). Atoms in the order of the SMILES, hydrogens last

# CC(C)[C@H]1CC[C@@H](CN)C1

Energy above the relaxed shape: 1.084 eV

| atom | Fx (eV/Å) | Fy (eV/Å) | Fz (eV/Å) | x (Å) | y (Å) | z (Å) |
| --- | --- | --- | --- | --- | --- | --- |
| C1 | 0.022 | -0.014 | 0.004 | -0.670 | 3.155 | 0.139 |
| C2 | -0.008 | -0.013 | -0.005 | -0.021 | 1.965 | -0.561 |
| C3 | 0.002 | -0.009 | 0.021 | 1.403 | 2.314 | -0.977 |
| C4 | -0.025 | -0.078 | 0.117 | -0.060 | 0.724 | 0.325 |
| C5 | -0.032 | 0.042 | 0.026 | -1.482 | 0.284 | 0.722 |
| C6 | -1.653 | 0.169 | -1.088 | -1.425 | -1.249 | 0.908 |
| C7 | 4.815 | 0.118 | 7.287 | -0.093 | -1.665 | 0.422 |
| C8 | -0.658 | -0.984 | -1.524 | 0.133 | -3.048 | 0.005 |
| N9 | -0.035 | 0.352 | 0.099 | 1.531 | -3.422 | -0.197 |
| C10 | -0.520 | 0.598 | -1.753 | 0.535 | -0.541 | -0.295 |
| H11 | -0.001 | -0.001 | -0.005 | -0.145 | 3.379 | 1.070 |
| H12 | -0.006 | 0.002 | 0.009 | -1.714 | 2.961 | 0.380 |
| H13 | -0.002 | -0.002 | -0.008 | -0.630 | 4.046 | -0.489 |
| H14 | 0.007 | 0.000 | 0.001 | -0.601 | 1.739 | -1.464 |
| H15 | 0.002 | -0.008 | 0.003 | 1.420 | 3.217 | -1.587 |
| H16 | -0.006 | 0.007 | -0.010 | 2.022 | 2.494 | -0.096 |
| H17 | 0.004 | 0.000 | -0.010 | 1.864 | 1.511 | -1.552 |
| H18 | 0.009 | -0.031 | -0.012 | 0.506 | 0.945 | 1.239 |
| H19 | -0.007 | -0.017 | 0.006 | -1.829 | 0.795 | 1.618 |
| H20 | 0.019 | 0.000 | -0.006 | -2.177 | 0.545 | -0.079 |
| H21 | 0.397 | -0.163 | -0.082 | -1.730 | -1.559 | 1.906 |
| H22 | -0.734 | 0.187 | 0.112 | -2.099 | -1.741 | 0.202 |
| H23 | -1.546 | 0.005 | -2.463 | 0.610 | -1.647 | 1.531 |
| H24 | -0.029 | 0.274 | 0.054 | -0.312 | -3.776 | 0.687 |
| H25 | -0.047 | -0.750 | -0.455 | -0.462 | -3.068 | -0.919 |
| H26 | -0.085 | 0.029 | 0.028 | 1.597 | -4.362 | -0.564 |
| H27 | 0.012 | -0.013 | 0.020 | 1.956 | -2.816 | -0.887 |
| H28 | 0.214 | 0.604 | -0.533 | 0.133 | -0.672 | -1.309 |
| H29 | -0.106 | -0.307 | 0.168 | 1.623 | -0.510 | -0.364 |

# N#Cc1ccc(CC(=O)/C=C/B(O)O)cc1

Energy above the relaxed shape: 3.368 eV

| atom | Fx (eV/Å) | Fy (eV/Å) | Fz (eV/Å) | x (Å) | y (Å) | z (Å) |
| --- | --- | --- | --- | --- | --- | --- |
| N1 | 0.000 | -0.002 | -0.008 | 1.450 | -2.176 | -5.067 |
| C2 | 0.003 | 0.006 | 0.005 | 1.001 | -1.540 | -4.209 |
| C3 | -0.010 | -0.012 | 0.009 | 0.449 | -0.754 | -3.144 |
| C4 | 0.003 | -0.016 | 0.012 | 1.264 | 0.130 | -2.439 |
| C5 | -0.020 | -0.017 | 0.004 | 0.725 | 0.883 | -1.404 |
| C6 | 0.381 | -0.004 | -0.572 | -0.621 | 0.766 | -1.064 |
| C7 | 2.809 | 2.478 | -2.156 | -1.214 | 1.573 | 0.066 |
| C8 | -13.811 | -3.524 | 0.558 | -1.441 | 0.730 | 1.121 |
| O9 | 6.138 | 1.416 | 0.042 | -2.980 | 0.370 | 1.111 |
| C10 | 2.832 | -0.647 | 1.571 | -0.906 | 0.029 | 2.131 |
| C11 | 1.686 | -0.519 | 1.128 | 0.410 | 0.254 | 2.256 |
| B12 | 0.154 | 0.097 | -0.056 | 1.323 | -0.418 | 3.338 |
| O13 | -0.014 | -0.013 | 0.010 | 2.608 | 0.012 | 3.412 |
| O14 | -0.059 | 0.011 | -0.029 | 0.908 | -1.392 | 4.196 |
| C15 | -0.105 | 0.040 | 0.088 | -1.428 | -0.120 | -1.779 |
| C16 | 0.035 | 0.021 | -0.018 | -0.902 | -0.878 | -2.813 |
| H17 | 0.022 | 0.007 | -0.004 | 2.307 | 0.221 | -2.700 |
| H18 | 0.009 | 0.023 | -0.010 | 1.360 | 1.568 | -0.858 |
| H19 | -0.241 | -0.430 | 0.562 | -2.039 | 2.182 | -0.300 |
| H20 | 0.489 | 0.769 | -0.763 | -0.458 | 2.230 | 0.493 |
| H21 | -0.381 | 0.356 | -0.511 | -1.438 | -0.652 | 2.789 |
| H22 | 0.021 | -0.012 | 0.010 | 0.881 | 0.951 | 1.573 |
| H23 | 0.029 | -0.010 | 0.018 | 3.103 | -0.443 | 4.097 |
| H24 | 0.023 | -0.032 | 0.039 | -0.003 | -1.662 | 4.074 |
| H25 | 0.010 | 0.007 | 0.063 | -2.474 | -0.218 | -1.516 |
| H26 | -0.002 | 0.009 | 0.008 | -1.528 | -1.564 | -3.366 |